Geometry (calculated, isolated molecules, Å, at the energy minimum):

41
C14H21BN2O3
C 3.336 0.913 1.475
H -2.079 -2.182 1.687
C -0.706 -2.115 -1.253
H 0.379 -2.183 -1.337
C -0.820 -0.710 0.692
O 1.520 -1.224 0.812
C 4.486 3.043 1.559
O 1.106 0.360 -1.896
H 3.228 4.783 1.438
H -2.166 -3.403 -0.289
C 2.088 2.977 1.353
O -0.762 1.714 -1.671
H 1.491 -0.484 -1.654
H 0.074 1.522 1.271
H -1.119 -2.400 -2.219
H 5.452 1.132 1.651
B -0.191 0.491 -1.522
C 2.118 1.582 1.364
N -2.493 -0.280 -1.123
C -3.551 -0.841 -0.294
C 3.265 3.703 1.453
H -0.507 -3.891 -0.008
H 3.358 -0.163 1.480
H -1.443 0.038 1.186
H -3.373 -0.639 0.758
C -1.161 -3.026 -0.107
H -3.769 0.059 -2.739
H -2.064 -0.082 -3.173
H 1.140 3.491 1.252
H -3.685 -1.921 -0.429
N 0.879 0.918 1.273
C 4.509 1.655 1.569
H -4.486 -0.354 -0.571
H -0.356 -2.483 1.846
C -1.081 -0.676 -0.850
H 5.405 3.606 1.631
C -2.845 -0.477 -2.525
C 0.644 -0.385 0.947
C -1.129 -2.148 1.159
H -3.001 -1.533 -2.779
H -1.690 1.609 -1.416
SMILES: CN(C)[C@]1(B(O)O)CCC[C@H]1C(=O)Nc1ccccc1

41
C14H21BN2O3
H -0.315 -1.356 -2.026
H 3.138 0.332 -2.280
C -1.216 -1.768 2.911
H 0.215 2.803 0.440
H -4.957 -1.263 2.044
H -1.892 -2.128 4.904
C 1.335 -0.798 -0.704
C 0.644 -1.098 0.605
B 2.446 1.530 -0.051
C -3.539 -1.711 3.597
H 1.046 -2.460 -2.082
H 3.422 3.185 0.150
H -1.379 2.063 0.218
C 1.461 0.721 -1.020
H -1.101 -1.151 -0.358
H -0.174 -1.903 3.145
H -4.287 -1.807 4.370
H -1.139 2.694 -1.983
C -3.915 -1.406 2.292
O 2.843 2.764 -0.490
C -2.194 -1.889 3.894
H -0.105 1.169 1.039
H 2.351 -1.171 -0.559
C -1.600 -1.459 1.607
C -0.119 2.325 -2.080
H 2.516 0.240 1.423
C -2.952 -1.280 1.303
N -0.688 -1.333 0.542
H 0.565 3.176 -1.963
O 2.918 1.078 1.133
C 1.350 -0.537 -3.129
H -3.243 -1.038 0.288
H 0.548 -0.155 -3.757
N 0.083 1.296 -1.067
C 0.772 -1.410 -1.994
H 2.021 -1.102 -3.774
H -0.010 1.918 -3.081
H 2.090 1.545 -2.967
C -0.309 1.860 0.224
C 2.090 0.607 -2.420
O 1.280 -1.083 1.658
SMILES: CN(C)[C@]1(B(O)O)CCC[C@@H]1C(=O)Nc1ccccc1

18
C5H12S
H 0.981 1.203 -1.633
H 1.654 -0.526 0.799
H -0.177 -1.287 2.259
H 0.447 -1.243 -2.355
C 1.565 0.456 -1.099
H -0.453 -1.305 -0.204
S 1.748 -1.011 -2.153
H -2.429 0.241 -0.272
C -0.853 -0.591 1.764
H -1.193 0.721 -1.427
H -1.362 1.594 0.097
H -1.861 -1.003 1.815
C -1.407 0.605 -0.364
C 1.000 0.183 0.287
H 2.579 0.845 -1.016
H -0.845 0.343 2.329
H 1.035 1.120 0.853
C -0.432 -0.345 0.321
SMILES: CC(C)CCS

23
C6H12F2NOP
C 0.666 -0.216 -3.011
H -0.397 -1.194 2.440
P 0.900 -0.775 -1.279
H 2.422 1.156 -1.190
C -2.380 -0.630 1.945
F -2.920 -1.750 2.484
F -3.114 -0.322 0.837
H -2.478 0.187 2.655
H -0.935 -1.729 0.830
C -0.951 -0.910 1.547
O 0.138 1.142 2.996
H -1.297 0.229 -0.900
C -0.301 0.402 -0.489
C 2.450 0.114 -0.865
H 1.433 -0.667 -3.639
H -0.020 1.432 -0.724
N -0.340 0.261 0.955
H 0.623 2.049 1.239
H 2.612 0.079 0.212
C 0.171 1.206 1.783
H -0.304 -0.549 -3.378
H 3.293 -0.383 -1.343
H 0.730 0.870 -3.104
SMILES: CP(C)CN(C=O)CC(F)F

41
C14H22ClNOSSi
H -3.807 -1.036 0.888
H -2.341 -1.078 -1.943
H -0.338 -4.325 -0.045
H -2.681 -2.803 -2.077
H -4.187 -2.741 0.633
H 0.214 -2.080 1.457
C 1.528 1.332 -1.310
H -1.792 -0.113 2.403
S 0.366 2.418 1.121
C -0.779 -0.179 2.017
O 1.747 4.852 -0.674
H 1.290 -0.771 -1.677
H 3.873 4.129 0.442
C 2.020 3.690 -0.481
H -1.233 -4.361 1.472
N -0.061 3.172 -1.560
H 3.777 -0.570 1.976
H 3.969 2.917 -0.843
C 0.932 2.619 -0.700
C 0.472 -0.248 0.261
C -3.436 -2.051 1.023
H 3.312 2.455 0.728
H -2.036 -4.799 -0.035
C 0.712 0.029 -1.215
H -0.218 4.144 -1.322
C -0.426 -1.324 0.997
C 3.380 3.266 0.006
C -1.974 -2.069 -1.686
Si -1.806 -2.332 0.156
H 1.694 1.574 -2.360
H -0.235 0.110 -1.744
H -0.056 -0.144 2.830
H 2.494 1.137 -0.853
Cl -1.962 1.031 -0.043
C -1.308 -4.119 0.411
C 2.840 -0.456 1.489
C -0.415 0.836 0.921
H -3.345 -2.239 2.095
H -1.024 -2.228 -2.199
H -0.931 2.665 -1.503
C 1.772 -0.310 0.946
SMILES: C#C[C@]12CC[C@](N)(C(C)=O)S[C@]1(Cl)C[C@H]2[Si](C)(C)C